## Electron affinities of radicals (computed, gas phase, 298.15 K, ±0.5 kcal/mol)

radical,anion,electron affinity (kcal/mol)
COC(=O)C(=N)[CH]C=O,COC(=O)C(=N)[CH-]C=O,62.0
COC(=O)[CH]C=N,COC(=O)[CH-]C=N,53.4
COCC(=N)CCC[O],COCC(=N)CCC[O-],53.8